Enthalpies of homolysis of CC(=O)Nc1ncc(OC(C)=O)cn1, computed (isolated molecules, 298.15 K, ±2 kJ/mol):

bond,radicals formed,enthalpy of homolysis (kJ/mol)
C-O,CC(=O)Nc1ncc([O])cn1 + acetyl radical (C[C]=O),310
C-C,methyl radical ([CH3]) + CC(=O)Oc1cnc(N[C]=O)nc1,370
C-N,acetyl radical (C[C]=O) + CC(=O)Oc1cnc([NH])nc1,379
C-C,CC(=O)Nc1ncc(O[C]=O)cn1 + methyl radical ([CH3]),398
C-H,[CH2]C(=O)Nc1ncc(OC(C)=O)cn1 + hydrogen atom ([H]),410
C-H,[CH2]C(=O)Oc1cnc(NC(C)=O)nc1 + hydrogen atom ([H]),412
C-O,CC(=O)Nc1nc[c]cn1 + CC([O])=O,420
N-H,CC(=O)[N]c1ncc(OC(C)=O)cn1 + hydrogen atom ([H]),441
C-H,CC(=O)Nc1n[c]c(OC(C)=O)cn1 + hydrogen atom ([H]),450
C-N,CC([NH])=O + CC(=O)Oc1cn[c]nc1,472